## Calculated heats of reaction (isolated molecules, 298.15 K, ±3 kJ/mol)

reaction: type | heat of reaction (kJ/mol)
C#CCC(=O)OC(C=C)c1ccc(Cl)cc1 + ClCl → C#CCC(=O)OC(Cl)(C=C)c1ccc(Cl)cc1 + Cl: chlorination of a saturated carbon | -108.9
C#CCC(=O)OC(C=C)c1ccc(Cl)cc1 + [H][H] → C#CCC(=O)OC(CC)c1ccc(Cl)cc1: hydrogenation of the C=C bond | -133.7
O=[N+]([O-])c1cccc(Cl)c1 + 3 [H][H] → Nc1cccc(Cl)c1 + 2 O: reduction of the nitro group with hydrogen | -465.0
O=[N+]([O-])c1cccc(Cl)c1 + ClCl → O=[N+]([O-])c1cc(Cl)cc(Cl)c1 + Cl: chlorination of the aromatic ring | -114.0
CN(C)C(N)C(=O)NCS(C)(=O)=O + C → CC(N)N(C)C + CS(=O)(=O)CNC=O: exchange of groups with methane | 48.1
CN(C)C(N)C(=O)NCS(C)(=O)=O + ClCl → CN(C)C(N)C(=O)NC(Cl)S(C)(=O)=O + Cl: chlorination of a saturated carbon | -106.1
Cc1cnccc1F + ClCl → Fc1ccncc1CCl + Cl: chlorination of a saturated carbon | -106.4
Cc1cnccc1F + O[N+](=O)[O-] → Cc1c(F)ccnc1[N+](=O)[O-] + O: nitration of the aromatic ring with nitric acid | -109.1